A molecule relaxed and distorted, calculated positions (Å). Atoms in the order of the SMILES, hydrogens last

CCC(C)(C)C(C)(C)C:

9.84 eV higher:
Positions:
C1 2.27 -1.57 -0.30
C2 1.42 -0.85 -0.84
C3 0.48 0.16 0.32
C4 0.18 -0.72 1.61
C5 1.37 1.14 0.56
C6 -0.99 0.43 -0.04
C7 -0.95 0.78 -1.58
C8 -2.02 -0.78 -0.17
C9 -1.44 1.63 0.70
H10 2.89 -2.10 -1.15
H11 3.09 -0.80 -0.15
H12 1.93 -2.40 0.52
H13 1.36 -0.25 -1.55
H14 0.43 -1.57 -1.17
H15 1.16 -1.02 2.00
H16 -0.34 -1.82 1.31
H17 -0.53 -0.16 2.39
H18 0.92 1.91 1.43
H19 2.28 0.93 0.76
H20 1.29 1.87 -0.39
H21 -1.99 1.38 -1.91
H22 -0.97 0.04 -2.37
H23 -0.09 1.69 -1.80
H24 -2.89 -0.37 -0.94
H25 -2.27 -1.17 1.03
H26 -1.78 -1.65 -0.77
H27 -0.91 2.51 0.45
H28 -2.53 1.67 0.29
H29 -1.53 1.28 1.62

Relaxed:
Positions:
C1 2.36 -1.63 -0.30
C2 1.10 -0.90 -0.77
C3 0.40 -0.02 0.29
C4 0.26 -0.80 1.60
C5 1.28 1.21 0.56
C6 -1.01 0.43 -0.24
C7 -0.95 0.92 -1.69
C8 -2.02 -0.72 -0.18
C9 -1.58 1.58 0.60
H10 2.80 -2.17 -1.13
H11 3.11 -0.94 0.08
H12 2.14 -2.35 0.48
H13 1.36 -0.28 -1.62
H14 0.39 -1.65 -1.13
H15 1.24 -0.93 2.07
H16 -0.16 -1.79 1.43
H17 -0.37 -0.27 2.31
H18 0.91 1.78 1.41
H19 2.30 0.89 0.80
H20 1.34 1.87 -0.30
H21 -1.91 1.34 -1.97
H22 -0.73 0.10 -2.38
H23 -0.19 1.69 -1.83
H24 -2.95 -0.41 -0.66
H25 -2.26 -0.99 0.85
H26 -1.66 -1.61 -0.69
H27 -1.02 2.50 0.46
H28 -2.61 1.78 0.30
H29 -1.59 1.35 1.67